Electron affinities of radicals, computed (gas phase, 298.15 K, machine-learned potential, ±0.02 eV)

radical: anion; electron affinity (eV)
[NH]Cc1c[nH]c(O)n1: [NH-]Cc1c[nH]c(O)n1; 0.799
[CH2]C(=O)OCNC(=O)NCN(C)C: [CH2-]C(=O)OCNC(=O)NCN(C)C; 2.114
NCc1c[nH]c([O])n1: NCc1c[nH]c([O-])n1; 2.125
NCC1=C[N]C(O)=N1: NCc1c[n-]c(O)n1; 2.374
CC1=CC=C(C(F)(F)F)[N]1: Cc1ccc(C(F)(F)F)[n-]1; 2.717
CC(=O)OCNC(=O)[N]CN(C)C: CC(=O)OCNC(=O)[N-]CN(C)C; 2.889
CC(=O)OC[N]C(=O)NCN(C)C: CC(=O)OC[N-]C(=O)NCN(C)C; 2.907
COCC([O])(C#N)C[Si](C)(C)C: COCC([O-])(C#N)C[Si](C)(C)C; 3.189